# Computed vibrations (gas phase, harmonic)

## O=P(O)(O)OCCl, CH4ClO4P

Vibrational wavenumbers, cm⁻¹: 63, 97, 203, 216, 254, 300, 385, 408, 452, 490, 534, 711, 792, 934, 957, 1018, 1055, 1089, 1123, 1288, 1338, 1376, 1503, 3116, 3205, 3810, 3862
Zero-point energy: 43.7 kcal/mol
Entropy at 298.15 K (vibrations below 60 cm^-1 counted as 60): 375.0 J/(mol K)
Rotational constants (GHz): 3.744, 1.194, 1.135

## CC(C)(C)C(=O)C(=O)F, C6H9FO2

Vibrational wavenumbers, cm⁻¹: 14, 76, 179, 195, 232, 244, 285, 290, 329, 356, 366, 418, 489, 545, 623, 739, 812, 840, 960, 963, 973, 990, 1050, 1067, 1237, 1243, 1265, 1323, 1400, 1407, 1434, 1486, 1492, 1498, 1510, 1512, 1532, 1774, 1866, 3040, 3041, 3046, 3112, 3113, 3127, 3132, 3145, 3148
Zero-point energy: 89.9 kcal/mol
Entropy at 298.15 K (vibrations below 60 cm^-1 counted as 60): 404.2 J/(mol K)
Rotational constants (GHz): 2.521, 1.283, 1.046

## C=C(N)N1[C@H](C(=O)CS)CC[C@H]1O, C8H14N2O2S

Vibrational wavenumbers, cm⁻¹: 26, 55, 72, 95, 121, 142, 158, 211, 243, 263, 294, 351, 378, 411, 445, 470, 502, 511, 574, 580, 632, 641, 680, 727, 745, 755, 807, 833, 845, 861, 922, 932, 970, 984, 1006, 1024, 1052, 1099, 1118, 1150, 1172, 1193, 1216, 1236, 1244, 1268, 1305, 1312, 1339, 1355, 1365, 1390, 1401, 1454, 1456, 1471, 1486, 1509, 1642, 1700, 1760, 2700, 3031, 3066, 3088, 3090, 3096, 3135, 3151, 3166, 3180, 3274, 3525, 3628, 3785
Zero-point energy: 139.9 kcal/mol
Entropy at 298.15 K (vibrations below 60 cm^-1 counted as 60): 486.0 J/(mol K)
Rotational constants (GHz): 0.931, 0.566, 0.504

## C[C@H]1CCC[C@H](NC(=O)c2ccnnc2)C1, C12H17N3O

Vibrational wavenumbers, cm⁻¹: 17, 32, 50, 75, 135, 154, 180, 231, 241, 245, 298, 313, 359, 364, 379, 402, 437, 447, 465, 504, 507, 666, 680, 708, 742, 773, 787, 842, 860, 873, 888, 893, 913, 940, 969, 987, 1000, 1010, 1014, 1027, 1062, 1071, 1087, 1108, 1125, 1133, 1162, 1174, 1182, 1198, 1242, 1285, 1287, 1298, 1320, 1325, 1344, 1365, 1374, 1376, 1388, 1389, 1405, 1411, 1417, 1484, 1486, 1488, 1497, 1504, 1507, 1507, 1553, 1592, 1633, 1733, 3000, 3006, 3014, 3022, 3028, 3036, 3069, 3071, 3078, 3085, 3090, 3101, 3111, 3170, 3197, 3219, 3655
Zero-point energy: 177.1 kcal/mol
Entropy at 298.15 K (vibrations below 60 cm^-1 counted as 60): 504.3 J/(mol K)
Rotational constants (GHz): 1.067, 0.260, 0.252

## C[C@H]1CCC[C@@H](NC(=O)c2ccnnc2)C1, C12H17N3O

Vibrational wavenumbers, cm⁻¹: 25, 36, 55, 62, 142, 152, 163, 210, 238, 249, 290, 297, 366, 372, 379, 408, 427, 444, 456, 484, 506, 591, 668, 715, 742, 774, 791, 853, 868, 877, 891, 900, 941, 947, 959, 995, 999, 1008, 1015, 1060, 1071, 1078, 1094, 1109, 1131, 1137, 1168, 1183, 1189, 1204, 1246, 1273, 1292, 1304, 1311, 1322, 1339, 1357, 1374, 1378, 1382, 1390, 1403, 1414, 1417, 1486, 1486, 1489, 1496, 1504, 1507, 1509, 1551, 1592, 1634, 1733, 2991, 3002, 3014, 3019, 3028, 3029, 3048, 3064, 3071, 3085, 3097, 3102, 3112, 3174, 3197, 3218, 3647
Zero-point energy: 177.0 kcal/mol
Entropy at 298.15 K (vibrations below 60 cm^-1 counted as 60): 508.5 J/(mol K)
Rotational constants (GHz): 1.431, 0.214, 0.201

## N#CCCC[C@H](Cl)CC(=O)O, C7H10ClNO2

Vibrational wavenumbers, cm⁻¹: 26, 41, 63, 80, 108, 168, 185, 205, 264, 318, 334, 370, 419, 511, 530, 583, 620, 663, 722, 790, 856, 875, 907, 920, 1009, 1070, 1082, 1102, 1137, 1166, 1185, 1217, 1249, 1282, 1314, 1328, 1346, 1370, 1382, 1423, 1433, 1465, 1482, 1484, 1504, 1811, 2297, 3034, 3053, 3063, 3067, 3082, 3103, 3108, 3117, 3119, 3768
Zero-point energy: 104.7 kcal/mol
Entropy at 298.15 K (vibrations below 60 cm^-1 counted as 60): 463.5 J/(mol K)
Rotational constants (GHz): 1.157, 0.491, 0.403